Calculated tautomeric equilibria (isolated molecules, 298.15 K, from a machine-learned potential, ±0.4 kcal/mol):

{"tautomer_a": "CSc1ccnc(S)c1", "tautomer_b": "CSc1cc[nH]c(=S)c1", "delta_h_a_to_b_kcal_per_mol": 4.7, "delta_g_a_to_b_kcal_per_mol": 4.6, "b_at_equilibrium": "<1"}
{"tautomer_a": "CNC(=O)C(N)C#N", "tautomer_b": "CNC(O)C(=N)C#N", "delta_h_a_to_b_kcal_per_mol": 24.7, "delta_g_a_to_b_kcal_per_mol": 25.4, "b_at_equilibrium": "<1"}
{"tautomer_a": "CNC(=O)C(N)C#N", "tautomer_b": "CN=C(O)C(N)C#N", "delta_h_a_to_b_kcal_per_mol": 14.0, "delta_g_a_to_b_kcal_per_mol": 14.2, "b_at_equilibrium": "<1"}
{"tautomer_a": "CNC(=O)C(N)C#N", "tautomer_b": "CNC(O)=C(N)C#N", "delta_h_a_to_b_kcal_per_mol": 10.8, "delta_g_a_to_b_kcal_per_mol": 11.3, "b_at_equilibrium": "<1"}